**Calculated enthalpies of homolysis (isolated molecules, 298.15 K, machine-learned potential, ±0.02 eV)**

**O=CC1CC(Br)C(=O)O1**

bond	radicals formed	enthalpy of homolysis (eV)
C-Br	O=CC1C[CH]C(=O)O1 + [Br] (bromine atom)	2.685
C-C	[CH]=O (formyl radical) + O=C1O[CH]CC1Br	3.474
C-H	O=C[C]1CC(Br)C(=O)O1 + [H] (hydrogen atom)	3.692
C-H	O=[C]C1CC(Br)C(=O)O1 + [H] (hydrogen atom)	3.940
C-H	O=CC1C[C](Br)C(=O)O1 + [H] (hydrogen atom)	3.994
C-H	O=CC1[CH]C(Br)C(=O)O1 + [H] (hydrogen atom)	4.183

**O=CC1CC(Br)OC1=O**

bond	radicals formed	enthalpy of homolysis (eV)
C-Br	O=CC1C[CH]OC1=O + [Br] (bromine atom)	2.976
C-C	[CH]=O (formyl radical) + O=C1[CH]CC(Br)O1	3.352
C-H	O=C[C]1CC(Br)OC1=O + [H] (hydrogen atom)	3.871
C-H	O=[C]C1CC(Br)OC1=O + [H] (hydrogen atom)	4.005
C-H	O=CC1C[C](Br)OC1=O + [H] (hydrogen atom)	4.285
C-H	O=CC1[CH]C(Br)OC1=O + [H] (hydrogen atom)	4.286

**O=CC1CC(C(=O)O)OC1=O**

bond	radicals formed	enthalpy of homolysis (eV)
C-C	[CH]=O (formyl radical) + O=C1[CH]CC(C(=O)O)O1	3.356
C-C	O=CC1C[CH]OC1=O + O=[C]O	3.810
C-H	O=C[C]1CC(C(=O)O)OC1=O + [H] (hydrogen atom)	3.867
C-H	O=CC1C[C](C(=O)O)OC1=O + [H] (hydrogen atom)	3.880
C-H	O=[C]C1CC(C(=O)O)OC1=O + [H] (hydrogen atom)	4.007
C-H	O=CC1[CH]C(C(=O)O)OC1=O + [H] (hydrogen atom)	4.370
C-O	O=[C]C1CC(C=O)C(=O)O1 + [OH] (hydroxyl radical)	4.761
O-H	[O]C(=O)C1CC(C=O)C(=O)O1 + [H] (hydrogen atom)	4.845

**O=CC1CC(C(F)(F)F)C(=O)O1**

bond	radicals formed	enthalpy of homolysis (eV)
C-C	[CH]=O (formyl radical) + O=C1O[CH]CC1C(F)(F)F	3.433
C-H	O=C[C]1CC(C(F)(F)F)C(=O)O1 + [H] (hydrogen atom)	3.668
C-C	O=CC1C[CH]C(=O)O1 + F[C](F)F	3.922
C-H	O=[C]C1CC(C(F)(F)F)C(=O)O1 + [H] (hydrogen atom)	3.935
C-H	O=CC1C[C](C(F)(F)F)C(=O)O1 + [H] (hydrogen atom)	4.212
C-H	O=CC1[CH]C(C(F)(F)F)C(=O)O1 + [H] (hydrogen atom)	4.303
C-F	O=CC1CC([C](F)F)C(=O)O1 + [F] (fluorine atom)	5.483

**O=CC1CC(Cc2ccccc2)C(=O)O1**

bond	radicals formed	enthalpy of homolysis (eV)
C-C	O=CC1C[CH]C(=O)O1 + [CH2]c1ccccc1 (benzyl radical)	3.199
C-C	[CH]=O (formyl radical) + O=C1O[CH]CC1Cc1ccccc1	3.463
C-H	O=C[C]1CC(Cc2ccccc2)C(=O)O1 + [H] (hydrogen atom)	3.620
C-H	O=[C]C1CC(Cc2ccccc2)C(=O)O1 + [H] (hydrogen atom)	3.919
C-H	O=CC1C[C](Cc2ccccc2)C(=O)O1 + [H] (hydrogen atom)	3.955
C-H	O=CC1CC([CH]c2ccccc2)C(=O)O1 + [H] (hydrogen atom)	4.033
C-H	O=CC1[CH]C(Cc2ccccc2)C(=O)O1 + [H] (hydrogen atom)	4.273
C-C	[CH2]C1CC(C=O)OC1=O + [c]1ccccc1 (phenyl radical)	4.526
C-H	O=CC1CC(Cc2[c]cccc2)C(=O)O1 + [H] (hydrogen atom)	4.868
C-H	O=CC1CC(Cc2c[c]ccc2)C(=O)O1 + [H] (hydrogen atom)	4.885
C-H	O=CC1CC(Cc2cc[c]cc2)C(=O)O1 + [H] (hydrogen atom)	4.899

**O=CC1CC(Cl)C(=O)O1**

bond	radicals formed	enthalpy of homolysis (eV)
C-Cl	O=CC1C[CH]C(=O)O1 + [Cl] (chlorine atom)	3.263
C-C	[CH]=O (formyl radical) + O=C1O[CH]CC1Cl	3.477
C-H	O=C[C]1CC(Cl)C(=O)O1 + [H] (hydrogen atom)	3.698
C-H	O=CC1C[C](Cl)C(=O)O1 + [H] (hydrogen atom)	3.929
C-H	O=[C]C1CC(Cl)C(=O)O1 + [H] (hydrogen atom)	3.942
C-H	O=CC1[CH]C(Cl)C(=O)O1 + [H] (hydrogen atom)	4.271

**O=CC1CC(Cl)OC1=O**

bond	radicals formed	enthalpy of homolysis (eV)
C-C	[CH]=O (formyl radical) + O=C1[CH]CC(Cl)O1	3.354
C-Cl	O=CC1C[CH]OC1=O + [Cl] (chlorine atom)	3.615
C-H	O=C[C]1CC(Cl)OC1=O + [H] (hydrogen atom)	3.871
C-H	O=[C]C1CC(Cl)OC1=O + [H] (hydrogen atom)	4.005
C-H	O=CC1C[C](Cl)OC1=O + [H] (hydrogen atom)	4.263
C-H	O=CC1[CH]C(Cl)OC1=O + [H] (hydrogen atom)	4.356

**O=CC1CC(S)OC1=O**

bond	radicals formed	enthalpy of homolysis (eV)
C-S	O=CC1C[CH]OC1=O + [SH] (sulfanyl radical)	3.176
C-C	[CH]=O (formyl radical) + O=C1[CH]CC(S)O1	3.354
S-H	O=CC1CC([S])OC1=O + [H] (hydrogen atom)	3.843
C-H	O=C[C]1CC(S)OC1=O + [H] (hydrogen atom)	3.845
C-H	O=[C]C1CC(S)OC1=O + [H] (hydrogen atom)	4.004
C-H	O=CC1C[C](S)OC1=O + [H] (hydrogen atom)	4.104
C-H	O=CC1[CH]C(S)OC1=O + [H] (hydrogen atom)	4.305